# Computed bond strengths (isolated molecules, 298.15 K, machine-learned potential, ±2 kJ/mol)

## O=C(CP(=O)(O)O)OCCl

bond: radicals formed, bond dissociation enthalpy (kJ/mol)
C-Cl: [CH2]OC(=O)CP(=O)(O)O + [Cl], 343.1
C-P: [CH2]C(=O)OCCl + O=[P](O)O, 368.1
C-O: [O]C(=O)CP(=O)(O)O + [CH2]Cl, 370.7
C-C: O=[C]OCCl + [CH2]P(=O)(O)O, 395.0
C-H: O=C([CH]P(=O)(O)O)OCCl + [H], 408.1
C-O: O=[C]CP(=O)(O)O + [O]CCl, 410.1
C-H: O=C(CP(=O)(O)O)O[CH]Cl + [H], 413.9
O-H: [O]P(=O)(O)CC(=O)OCCl + [H], 485.4
O-P: O=C(C[P](=O)O)OCCl + [OH], 510.7

## CC(C)(CN)CO

C-C: C[C](C)CO + [CH2]N, 347.4
C-C: C[C](C)CN + [CH2]O, 366.2
C-N: [CH2]C(C)(C)CO + [NH2], 370.5
C-C: [CH3] + C[C](CN)CO, 374.3
C-H: CC(C)([CH]N)CO + [H], 390.2
C-H: CC(C)([CH]O)CN + [H], 392.0
C-O: [CH2]C(C)(C)CN + [OH], 408.3
N-H: CC(C)(C[NH])CO + [H], 419.1
C-H: [CH2]C(C)(CN)CO + [H], 425.1
O-H: CC(C)(CN)C[O] + [H], 445.3

## COP(=O)(OC)OCC(=O)NCCl

C-Cl: [CH2]NC(=O)COP(=O)(OC)OC + [Cl], 320.1
C-C: [CH2]OP(=O)(OC)OC + O=[C]NCCl, 372.4
C-O: COP([O])(=O)OC + [CH2]C(=O)NCCl, 374.3
C-O: [CH3] + COP([O])(=O)OCC(=O)NCCl, 387.3
C-H: COP(=O)(OC)O[CH]C(=O)NCCl + [H], 387.8
C-H: COP(=O)(OC)OCC(=O)N[CH]Cl + [H], 388.5
C-N: COP(=O)(OC)OCC([NH])=O + [CH2]Cl, 402.0
C-N: COP(=O)(OC)OC[C]=O + [NH]CCl, 410.9
C-H: [CH2]OP(=O)(OC)OCC(=O)NCCl + [H], 419.1
N-H: COP(=O)(OC)OCC(=O)[N]CCl + [H], 462.6
O-P: CO[P](=O)OC + [O]CC(=O)NCCl, 468.6
O-P: C[O] + CO[P](=O)OCC(=O)NCCl, 474.2

## CC(=O)Nc1ccc(C(=O)O)cn1

C-N: C[C]=O + [NH]c1ccc(C(=O)O)cn1, 369.5
C-C: [CH3] + O=[C]Nc1ccc(C(=O)O)cn1, 372.9
C-H: [CH2]C(=O)Nc1ccc(C(=O)O)cn1 + [H], 409.7
N-H: CC(=O)[N]c1ccc(C(=O)O)cn1 + [H], 443.8
C-C: CC(=O)Nc1cc[c]cn1 + O=[C]O, 453.9
C-H: CC(=O)Nc1ccc(C(=O)O)[c]n1 + [H], 456.0
C-O: CC(=O)Nc1ccc([C]=O)cn1 + [OH], 459.0
O-H: CC(=O)Nc1ccc(C([O])=O)cn1 + [H], 460.6
C-N: CC([NH])=O + O=C(O)c1cc[c]nc1, 468.6
C-H: CC(=O)Nc1c[c]c(C(=O)O)cn1 + [H], 475.9
C-H: CC(=O)Nc1[c]cc(C(=O)O)cn1 + [H], 478.9